Binding of pairs of molecules (computed, gas phase, best geometry found, against the relaxed molecules far apart, machine-learned potential, ±0.004 eV)

pair: binding energy (eV), closest contact
C#CN(C)C with pyridine (c1ccncc1): 0.169, H···C 2.98 Å
water (O) with hydrogen cyanide (C#N): 0.225, O···H 2.05 Å